Calculated electron affinities of radicals (isolated molecules, 298.15 K, from a machine-learned potential, ±0.02 eV)

radical: anion, electron affinity (eV)
[C]#Cc1ccnc(F)n1: [C-]#Cc1ccnc(F)n1, 3.973